Dissociation curves of CC[C@@H](C)S and benzonitrile (N#Cc1ccccc1), S···C (computed, gas phase, molecules kept rigid in the shapes that they have in contact, zero with the same shapes far apart, machine-learned potential, ±0.004 eV)

| distance (Å) | energy (eV) |
| --- | --- |
| 3.39 | -0.137 |
| 3.59 | -0.202 |
| 3.79 | -0.217 |
| 3.99 | -0.207 |
| 4.19 | -0.186 |
| 4.49 | -0.150 |
| 4.79 | -0.117 |
| 5.29 | -0.076 |
| 5.79 | -0.050 |
| 6.79 | -0.024 |
| 7.79 | -0.013 |
| 9.79 | -0.005 |